Bonds broken and formed, computed (isolated molecules, 298.15 K, bond dissociation enthalpies in kcal/mol, ±0.5 kcal/mol)

FCC(F)Cl + hydrogen chloride, Cl -> FCC(Cl)Cl + hydrogen fluoride, F; broken C-F in FCC(F)Cl 110.7, Cl-H in hydrogen chloride, Cl 103.0; formed C-Cl in FCC(Cl)Cl 78.7, F-H in hydrogen fluoride, F 136.3; ΔH 213.7 - 215.0 = -1.3 kcal/mol

FCCC(F)CCl + hydrogen fluoride, F -> FCF + CC(F)CCl; broken C-C in FCCC(F)CCl 93.4, F-H in hydrogen fluoride, F 136.3; formed C-F in FCF 119.6, C-H in CC(F)CCl 103.7; ΔH 229.7 - 223.3 = 6.4 kcal/mol

FCCC(F)F + hydrogen, [H][H] -> fluoromethane, CF + CC(F)F; broken C-C in FCCC(F)F 94.1, H-H in hydrogen, [H][H] 104.1; formed C-H in fluoromethane, CF 101.0, C-H in CC(F)F 104.9; ΔH 198.2 - 205.9 = -7.7 kcal/mol

FCCC1CC1 + hydrogen chloride, Cl -> ClCCC1CC1 + hydrogen fluoride, F; broken C-F in FCCC1CC1 113.2, Cl-H in hydrogen chloride, Cl 103.0; formed C-Cl in ClCCC1CC1 85.2, F-H in hydrogen fluoride, F 136.3; ΔH 216.2 - 221.5 = -5.3 kcal/mol

FCCc1ccc(F)cc1 + water, O -> OCF + Cc1ccc(F)cc1; broken C-C in FCCc1ccc(F)cc1 79.9, O-H in water, O 118.6; formed C-O in OCF 103.1, C-H in Cc1ccc(F)cc1 89.6; ΔH 198.5 - 192.7 = 5.8 kcal/mol

N#CCC(F)CC1CCC1 + water, O -> N#CCC(O)CC1CCC1 + hydrogen fluoride, F; broken C-F in N#CCC(F)CC1CCC1 114.9, O-H in water, O 118.6; formed C-O in N#CCC(O)CC1CCC1 97.3, F-H in hydrogen fluoride, F 136.3; ΔH 233.5 - 233.6 = -0.1 kcal/mol

N#Cc1ccc(C(F)Cc2ccncc2)cc1 + hydrogen chloride, Cl -> FC(Cl)Cc1ccncc1 + benzonitrile, N#Cc1ccccc1; broken C-C in N#Cc1ccc(C(F)Cc2ccncc2)cc1 104.9, Cl-H in hydrogen chloride, Cl 103.0; formed C-Cl in FC(Cl)Cc1ccncc1 85.7, C-H in benzonitrile, N#Cc1ccccc1 113.2; ΔH 207.9 - 198.9 = 9.0 kcal/mol

NC(=O)CC(F)Cc1ccccc1 + methane, C -> CC(F)CC(N)=O + toluene, Cc1ccccc1; broken C-C in NC(=O)CC(F)Cc1ccccc1 81.3, C-H in methane, C 104.7; formed C-C in CC(F)CC(N)=O 92.9, C-H in toluene, Cc1ccccc1 89.5; ΔH 186.0 - 182.4 = 3.6 kcal/mol